**Computed bond dissociation enthalpy by substituent (gas phase, 298.15 K, from a machine-learned potential, ±0.02 eV)**

substituent: molecule; product; bond dissociation enthalpy (eV)
- methyl: CCC(N)=O; CCC([NH])=O + [H]; 4.837
- tert-butyl: CC(C)(C)CC(N)=O; CC(C)(C)CC([NH])=O + [H]; 4.844
- 4-cyanophenyl: N#Cc1ccc(CC(N)=O)cc1; N#Cc1ccc(CC([NH])=O)cc1 + [H]; 4.862
- 2-thienyl: NC(=O)Cc1cccs1; [NH]C(=O)Cc1cccs1 + [H]; 4.913
- carboxy: NC(=O)CC(=O)O; [NH]C(=O)CC(=O)O + [H]; 4.969

- dimethylamino: CN(C)NC(=O)NC1CCC1; CN(C)[N]C(=O)NC1CCC1 + [H]; 3.628
- propynyl: CC#CNC(=O)NC1CCC1; CC#C[N]C(=O)NC1CCC1 + [H]; 3.901
- benzyl: O=C(NCc1ccccc1)NC1CCC1; O=C([N]Cc1ccccc1)NC1CCC1 + [H]; 4.410
- H: NC(=O)NC1CCC1; [NH]C(=O)NC1CCC1 + [H]; 4.617
- formyl: O=CNC(=O)NC1CCC1; O=C[N]C(=O)NC1CCC1 + [H]; 5.031